## Conformers, calculated (gas phase, atoms numbered as in the SMILES, hydrogens last, machine-learned potential, ±0.4 kJ/mol)

### CC(=O)O/C=C\N(C)CCO

conformer: shape | energy above the lowest (kJ/mol)
1: C1-C2-O4-C5 179°; C2-O4-C5-C6 -177°; C5-C6-N7-C8 168°; C6-N7-C9-C10 145°; N7-C9-C10-O11 -59° | 0.00
2: C1-C2-O4-C5 179°; C2-O4-C5-C6 -176°; C5-C6-N7-C8 19°; C6-N7-C9-C10 142°; N7-C9-C10-O11 -57° | 0.49
3: C1-C2-O4-C5 -178°; C2-O4-C5-C6 177°; C5-C6-N7-C8 55°; C6-N7-C9-C10 73°; N7-C9-C10-O11 57° | 0.90
4: C1-C2-O4-C5 -180°; C2-O4-C5-C6 177°; C5-C6-N7-C8 148°; C6-N7-C9-C10 -84°; N7-C9-C10-O11 -59° | 1.90

### CC(=O)O/C=C/N(C)CN(C)C

1: C1-C2-O4-C5 177°; C2-O4-C5-C6 177°; C5-C6-N7-C8 -7°; C6-N7-C9-N10 -154°; N7-C9-N10-C11 68° | 0.00
2: C1-C2-O4-C5 -179°; C2-O4-C5-C6 -179°; C5-C6-N7-C8 -6°; C6-N7-C9-N10 93°; N7-C9-N10-C11 -66° | 1.14
3: C1-C2-O4-C5 -179°; C2-O4-C5-C6 -176°; C5-C6-N7-C8 9°; C6-N7-C9-N10 61°; N7-C9-N10-C11 68° | 2.82
4: C1-C2-O4-C5 179°; C2-O4-C5-C6 175°; C5-C6-N7-C8 -1°; C6-N7-C9-N10 82°; N7-C9-N10-C11 -62° | 5.75
5: C1-C2-O4-C5 -179°; C2-O4-C5-C6 -176°; C5-C6-N7-C8 -138°; C6-N7-C9-N10 168°; N7-C9-N10-C11 169° | 5.87

### CC(=O)O/C=C\N(C)CN(C)C

1: C1-C2-O4-C5 180°; C2-O4-C5-C6 178°; C5-C6-N7-C8 -11°; C6-N7-C9-N10 94°; N7-C9-N10-C11 -67° | 0.00
2: C1-C2-O4-C5 -179°; C2-O4-C5-C6 -179°; C5-C6-N7-C8 -14°; C6-N7-C9-N10 -146°; N7-C9-N10-C11 -168° | 0.14
3: C1-C2-O4-C5 179°; C2-O4-C5-C6 178°; C5-C6-N7-C8 25°; C6-N7-C9-N10 59°; N7-C9-N10-C11 -169° | 2.29
4: C1-C2-O4-C5 179°; C2-O4-C5-C6 -178°; C5-C6-N7-C8 165°; C6-N7-C9-N10 98°; N7-C9-N10-C11 -68° | 3.77
5: C1-C2-O4-C5 -180°; C2-O4-C5-C6 178°; C5-C6-N7-C8 -148°; C6-N7-C9-N10 160°; N7-C9-N10-C11 -69° | 4.93

### CC(=O)O/C=C/N(C)COc1ccccc1

1: C1-C2-O4-C5 179°; C2-O4-C5-C6 180°; C5-C6-N7-C8 -8°; C6-N7-C9-O10 73°; N7-C9-O10-C11 178° | 0.00
2: C1-C2-O4-C5 178°; C2-O4-C5-C6 179°; C5-C6-N7-C8 -8°; C6-N7-C9-O10 73°; N7-C9-O10-C11 -180° | 0.12
3: C1-C2-O4-C5 -180°; C2-O4-C5-C6 -178°; C5-C6-N7-C8 -6°; C6-N7-C9-O10 -156°; N7-C9-O10-C11 76° | 3.81
4: C1-C2-O4-C5 -180°; C2-O4-C5-C6 180°; C5-C6-N7-C8 5°; C6-N7-C9-O10 152°; N7-C9-O10-C11 -73° | 3.82